# Computed enthalpies of isomers (isolated molecules, 298.15 K)

## C7H9NO2 (±0.5 kcal/mol)

isomer: relative enthalpy (kcal/mol)
N#CC/C=C/CCC(=O)O: 0.0
C=Cc1cnoc1CCO: 43.6
NC(=O)CC(=C=O)C1CC1: 24.5
C=CCC(=O)C[C@@H](O)C#N: 22.4
COc1cnccc1CO: 15.8
CO[C@@H]1Cc2ncoc2C1: 27.2

## C16H25N3O4 (±1 kcal/mol)

OCCc1cccc([C@@H](NO)[C@@]2(NO)CC[C@@H](C/C=N/O)C2)c1: 125.7
C[C@@H]([C@H]1CCN(C)CO1)C1(NC(=O)c2nocc2CCO)CC1: 75.8
CC(=O)[C@@H]1CCC[C@H]1C(=O)N[C@]1(C(N)=O)CCO[C@@H]2CNC[C@@H]21: 0.0
COC(=O)c1cc(C(N)=O)cnc1[C@@](C)(CNO)CC(C)(C)C: 41.1

## C12H11F3O (±0.7 kcal/mol)

OCCC1=C[C@@H]1c1ccc(C(F)(F)F)cc1: 23.7
Cc1ccc([C@@H]2C=C(OC(F)(F)F)C2)cc1: 0.0
Cc1ccc([C@@H]2[C@H]3[C@H](OC(F)(F)F)[C@@H]23)cc1: 18.2

## C16H22BrClN4O2 (±0.3 kcal/mol)

Cc1ccc([C@@H](Cl)Br)nc1NNC(=O)OC/C=N/C1CCCCC1: 0.0
Cc1ccc([C@@H](Cl)Br)nc1NNC(=O)OC/C=N\C1CCCCC1: 4.9